**Geometry (computed, gas phase, Å, at the energy minimum)**

**COC(=O)/C=C/[C@H]1C[C@H]1C=O, C8H10O3**

Rotational constants (GHz): 2.184, 0.532, 0.459

21
C8H10O3
H -3.629 -0.978 0.452
H 2.694 3.454 -0.595
C 0.453 0.692 1.235
C -0.323 0.024 0.376
C -0.951 -2.549 -1.059
H -0.137 0.098 -0.687
H -1.599 -0.854 1.886
H 2.842 2.374 -2.009
H -2.083 -2.938 0.753
C -2.669 -0.940 -0.037
O -0.702 -1.839 -2.006
C 1.578 1.553 0.826
H 3.772 2.053 -0.519
H -0.555 -3.577 -1.015
H -2.636 -0.452 -1.000
C -1.772 -2.136 0.100
O 1.744 1.610 -0.506
C 2.838 2.430 -0.927
C -1.447 -0.811 0.816
O 2.282 2.145 1.609
H 0.300 0.642 2.304

**COC(=O)/C=C\[C@H]1C[C@H]1C=O, C8H10O3**

Rotational constants (GHz): 3.051, 0.478, 0.445

21
C8H10O3
C 0.379 -0.454 1.246
H 1.157 1.453 0.979
C -0.562 2.512 -0.887
H -0.203 3.221 -0.155
O -0.352 -2.590 1.742
O -1.191 -1.665 -0.121
C -0.474 -1.590 0.849
C -1.143 -3.744 1.446
H -0.902 0.337 -1.047
O 2.327 2.844 -0.538
H 0.946 -0.598 2.153
H -2.197 -3.480 1.405
H 2.595 2.058 -2.364
C -0.224 1.074 -0.652
H -0.848 -4.170 0.490
H -0.953 -4.442 2.252
H -1.508 2.738 -1.352
C 0.503 1.892 -1.740
C 1.909 2.296 -1.534
H 0.253 1.604 -2.750
C 0.487 0.703 0.576

**COC(=O)/C=C\[C@H]1C[C@@H]1C=O, C8H10O3**

Rotational constants (GHz): 2.484, 0.499, 0.441

21
C8H10O3
C -1.074 0.165 0.749
C -0.556 -2.314 1.033
H 0.986 -1.926 2.546
C 0.283 -3.339 0.375
O 1.138 1.004 -1.047
H 1.088 2.490 -3.174
H 0.558 4.158 -2.817
C 0.010 -1.597 2.222
C 0.110 1.620 -0.896
H -1.625 -2.459 0.976
C -1.027 1.256 -0.029
H 1.819 3.372 -1.825
H -0.685 -1.305 2.994
O -0.148 2.779 -1.531
C -0.050 -0.869 0.917
C 0.904 3.223 -2.393
O 1.488 -3.383 0.475
H -1.862 1.940 -0.043
H -1.976 0.021 1.336
H -0.255 -4.080 -0.241
H 0.875 -0.755 0.375